One bond to hydrogen stretched or pressed, calculated positions (Å) and forces (eV/Å, ±0.009). Atoms in the order of the SMILES, hydrogens last

molecule	bond	relaxed length (Å)	length (Å)	force on H, away from its neighbour (eV/Å)	energy above the relaxed shape (eV)
CP(C)/C=C\c1cccc(F)c1	C9–H23	1.080	0.993	3.962	0.158
O=CCNC(=O)CBr	C7–H13	1.085	1.301	-4.065	0.540
NC(=O)c1cnn[nH]1	C5–H11	1.076	1.291	-4.376	0.576
CC(=O)OCO/C=C/Cl	C8–H16	1.076	0.948	6.809	0.386
C=C(S)/C=C/C1CC1	C7–H15	1.079	1.187	-2.784	0.166
O=C[C@@H]1COC(=O)[C@H]1C(F)(F)F	C4–H16	1.087	1.414	-4.459	0.989

CP(C)/C=C\c1cccc(F)c1

atom	x (Å)	y (Å)	z (Å)	Fx (eV/Å)	Fy (eV/Å)	Fz (eV/Å)
C1	1.663	-1.430	-0.281	-0.020	0.001	0.003
P2	2.042	0.291	-0.810	0.008	0.008	-0.011
C3	3.030	-0.078	-2.314	-0.010	0.016	0.003
C4	0.488	0.744	-1.641	-0.026	-0.004	0.003
C5	-0.762	0.817	-1.149	0.029	0.011	-0.003
C6	-1.220	0.574	0.225	-0.036	-0.024	-0.014
C7	-0.414	0.789	1.347	0.038	0.022	0.031
C8	-0.906	0.556	2.625	-0.008	0.001	-0.106
C9	-2.207	0.104	2.817	1.400	0.652	-3.469
C10	-2.995	-0.092	1.698	0.051	0.035	-0.091
F11	-4.259	-0.518	1.861	0.013	-0.001	0.018
C12	-2.537	0.141	0.416	0.002	0.001	0.002
H13	0.939	-1.422	0.532	0.013	0.003	-0.006
H14	2.582	-1.889	0.082	0.002	-0.006	0.000
H15	1.265	-2.019	-1.107	0.000	-0.003	0.002
H16	2.515	-0.771	-2.981	0.003	-0.003	-0.001
H17	3.982	-0.513	-2.016	0.003	0.004	-0.001
H18	3.236	0.848	-2.850	0.002	-0.014	0.007
H19	0.603	1.001	-2.690	0.003	-0.002	0.009
H20	-1.554	1.073	-1.846	0.003	-0.004	-0.002
H21	0.594	1.160	1.221	-0.011	-0.008	-0.003
H22	-0.273	0.735	3.483	0.007	0.000	0.018
H23	-2.578	-0.069	3.722	-1.463	-0.686	3.618
H24	-3.199	-0.019	-0.423	-0.001	0.000	-0.007

O=CCNC(=O)CBr

atom	x (Å)	y (Å)	z (Å)	Fx (eV/Å)	Fy (eV/Å)	Fz (eV/Å)
O1	0.670	-2.707	0.415	-0.039	0.010	-0.051
C2	-0.102	-2.461	-0.480	0.043	0.007	0.060
C3	-0.543	-1.070	-0.829	-0.003	-0.025	-0.011
N4	0.079	-0.120	0.046	0.023	0.035	0.036
C5	-0.216	1.187	-0.058	0.096	0.139	-0.165
O6	-1.002	1.632	-0.878	-0.025	-0.037	0.027
C7	0.458	2.168	0.879	2.092	2.287	-1.946
Br8	1.673	1.415	2.192	-0.037	0.038	-0.055
H9	-0.531	-3.262	-1.101	0.000	-0.002	-0.003
H10	-0.296	-0.876	-1.877	-0.002	0.007	0.005
H11	-1.634	-1.018	-0.765	-0.009	0.003	0.003
H12	0.721	-0.463	0.743	0.002	-0.010	-0.003
H13	1.148	3.010	0.166	-2.235	-2.602	2.183
H14	-0.309	2.703	1.427	0.096	0.149	-0.081

NC(=O)c1cnn[nH]1

atom	x (Å)	y (Å)	z (Å)	Fx (eV/Å)	Fy (eV/Å)	Fz (eV/Å)
N1	-0.041	-1.765	-1.076	0.041	0.022	-0.002
C2	0.662	-0.641	-0.811	-0.052	-0.071	-0.020
O3	1.738	-0.382	-1.318	0.024	0.027	0.002
C4	0.045	0.295	0.150	-0.011	-0.163	-0.093
C5	-1.099	0.355	0.909	-3.131	-2.503	0.432
N6	-1.091	1.515	1.617	-0.185	-0.164	0.014
N7	0.002	2.172	1.332	0.016	-0.009	-0.018
N8	0.683	1.442	0.452	0.009	0.016	0.020
H9	-0.911	-1.966	-0.625	-0.023	0.010	0.020
H10	0.357	-2.434	-1.709	0.000	0.013	0.005
H11	-2.078	-0.480	1.012	3.320	2.829	-0.354
H12	1.571	1.748	0.086	-0.008	-0.006	-0.005

CC(=O)OCO/C=C/Cl

atom	x (Å)	y (Å)	z (Å)	Fx (eV/Å)	Fy (eV/Å)	Fz (eV/Å)
C1	-2.381	-1.109	-0.429	0.006	-0.021	0.006
C2	-1.584	0.142	-0.626	-0.010	-0.009	-0.005
O3	-2.017	1.257	-0.696	0.006	0.009	0.001
O4	-0.256	-0.155	-0.731	0.025	-0.003	0.016
C5	0.612	0.960	-0.844	0.003	-0.021	0.010
O6	0.915	1.514	0.401	-0.004	-0.003	-0.001
C7	1.717	0.786	1.224	0.051	0.022	0.083
C8	2.089	-0.482	1.054	1.942	4.089	4.898
Cl9	3.150	-1.224	2.196	0.027	-0.010	0.036
H10	-2.225	-1.778	-1.273	0.004	0.007	0.009
H11	-2.037	-1.621	0.467	-0.003	0.005	-0.008
H12	-3.431	-0.858	-0.339	-0.004	0.007	-0.001
H13	0.134	1.747	-1.415	0.002	0.006	-0.009
H14	1.512	0.578	-1.323	0.000	0.001	0.006
H15	2.039	1.365	2.076	-0.009	0.021	0.001
H16	1.802	-1.048	0.350	-2.034	-4.100	-5.042

C=C(S)/C=C/C1CC1

atom	x (Å)	y (Å)	z (Å)	Fx (eV/Å)	Fy (eV/Å)	Fz (eV/Å)
C1	0.999	-0.218	-2.971	0.011	0.008	-0.034
C2	0.970	-0.732	-1.732	-0.023	0.007	0.009
S3	2.000	-2.072	-1.220	-0.002	-0.005	0.016
C4	0.063	-0.202	-0.718	0.015	-0.022	0.022
C5	-0.060	-0.664	0.532	0.001	0.011	-0.036
C6	-0.960	-0.102	1.562	-0.070	-0.004	0.005
C7	-1.532	1.278	1.447	-2.396	0.330	0.900
C8	-0.461	1.002	2.465	-0.086	0.015	0.038
H9	0.342	0.603	-3.224	0.005	-0.010	0.006
H10	1.658	-0.594	-3.740	-0.008	0.009	0.011
H11	2.588	-2.246	-2.407	0.006	-0.002	-0.011
H12	-0.548	0.630	-1.047	-0.007	0.004	-0.008
H13	0.540	-1.512	0.847	0.003	0.003	0.003
H14	-1.589	-0.834	2.051	0.004	-0.007	0.009
H15	-2.641	1.447	1.835	2.598	-0.376	-0.929
H16	-1.256	1.875	0.591	-0.087	0.025	0.010
H17	0.526	1.387	2.259	0.022	0.020	-0.014
H18	-0.739	0.969	3.507	0.012	-0.008	0.000

O=C[C@@H]1COC(=O)[C@H]1C(F)(F)F

atom	x (Å)	y (Å)	z (Å)	Fx (eV/Å)	Fy (eV/Å)	Fz (eV/Å)
O1	-1.643	-1.199	-1.803	0.000	0.002	-0.017
C2	-1.376	-1.463	-0.660	-0.066	-0.019	0.065
C3	-0.257	-0.808	0.126	0.202	0.104	0.175
C4	-0.807	-0.152	1.399	2.502	0.294	2.618
O5	-1.094	1.202	1.041	0.069	-0.411	0.280
C6	-0.396	1.577	-0.061	0.123	-0.002	-0.092
O7	-0.409	2.685	-0.491	-0.023	0.000	0.014
C8	0.344	0.365	-0.630	-0.012	-0.002	0.022
C9	1.834	0.493	-0.420	0.042	0.017	0.055
F10	2.467	-0.604	-0.853	-0.006	-0.017	-0.006
F11	2.343	1.534	-1.062	-0.009	0.005	-0.007
F12	2.131	0.630	0.883	0.020	0.005	-0.051
H13	-1.954	-2.218	-0.099	0.014	0.001	-0.010
H14	0.468	-1.584	0.375	-0.008	-0.005	-0.018
H15	-1.733	-0.605	1.750	0.191	0.047	0.248
H16	0.146	-0.158	2.444	-3.038	-0.026	-3.265
H17	0.155	0.305	-1.700	-0.002	0.005	-0.009